Computed geometry (isolated molecules, Å, at the energy minimum)

**NNC[C@@H]1CCCCS[C@@H]1S, C7H16N2S2**

27
C7H16N2S2
N -1.338 -2.852 -0.297
N -1.826 -2.005 0.746
C -0.732 -1.223 1.304
C -0.175 -0.197 0.320
C 0.891 0.662 1.011
C 2.153 0.861 0.174
C 2.007 1.794 -1.022
C 0.878 1.449 -1.988
S -0.772 1.944 -1.430
C -1.307 0.596 -0.332
S -2.409 1.444 0.849
H -2.121 -3.102 -0.884
H -0.944 -3.709 0.080
H -2.242 -2.558 1.487
H -1.122 -0.705 2.182
H 0.103 -1.858 1.634
H 0.294 -0.767 -0.486
H 0.462 1.626 1.295
H 1.181 0.170 1.943
H 2.493 -0.119 -0.174
H 2.947 1.253 0.812
H 2.947 1.789 -1.580
H 1.849 2.816 -0.673
H 0.880 0.395 -2.266
H 0.999 2.018 -2.910
H -1.930 -0.088 -0.900
H -3.163 0.366 1.104

Rotational constants (GHz): 1.014, 0.636, 0.518

**NNC[C@@H]1CCCCS[C@H]1S, C7H16N2S2**

27
C7H16N2S2
N 0.271 2.735 2.725
N -0.001 1.725 1.755
C 1.196 1.238 1.083
C 0.871 0.106 0.106
C -0.030 0.638 -1.021
C -0.098 -0.240 -2.277
C -1.293 -1.188 -2.333
C -1.569 -1.933 -1.031
S -0.091 -2.545 -0.185
C 0.284 -1.100 0.848
S 1.489 -1.661 2.093
H 1.077 3.289 2.443
H 0.523 2.261 3.583
H -0.623 2.151 1.081
H 1.878 0.887 1.858
H 1.716 2.038 0.533
H 1.814 -0.215 -0.348
H 0.375 1.614 -1.301
H -1.039 0.824 -0.642
H -0.134 0.399 -3.160
H 0.824 -0.818 -2.350
H -2.194 -0.627 -2.595
H -1.129 -1.910 -3.134
H -2.196 -2.804 -1.214
H -2.103 -1.303 -0.318
H -0.630 -0.802 1.359
H 0.811 -2.761 2.442

Rotational constants (GHz): 1.062, 0.612, 0.442

**O=C(Nc1cncnc1)c1ccccc1, C11H9N3O**

24
C11H9N3O
O -1.346 -1.417 0.286
C -0.584 -0.534 -0.056
N 0.448 -0.089 0.732
C 0.785 -0.541 2.012
C 1.707 0.198 2.750
N 2.109 -0.156 3.965
C 1.572 -1.278 4.448
N 0.689 -2.061 3.837
C 0.289 -1.698 2.616
C -0.712 0.162 -1.373
C -1.973 0.171 -1.968
C -2.161 0.799 -3.191
C -1.088 1.406 -3.836
C 0.176 1.382 -3.256
C 0.364 0.764 -2.025
H 0.922 0.743 0.424
H 2.133 1.108 2.340
H 1.889 -1.579 5.437
H -0.431 -2.323 2.116
H -2.788 -0.320 -1.457
H -3.142 0.812 -3.643
H -1.234 1.891 -4.790
H 1.015 1.835 -3.764
H 1.360 0.724 -1.604

Rotational constants (GHz): 2.116, 0.274, 0.247

**C#C[C@@H]1CC[C@@H](C[C@@H](C#C)NC(C)=O)C1, C13H17NO**

32
C13H17NO
C -0.629 2.778 -3.070
C -0.471 1.582 -3.077
C -0.282 0.132 -3.053
C -1.496 -0.593 -2.396
C -0.988 -1.137 -1.048
C 0.301 -0.361 -0.770
C 1.228 -1.005 0.245
C 0.645 -1.043 1.663
C 1.532 -1.783 2.566
C 2.298 -2.367 3.289
N 0.412 0.290 2.195
C -0.835 0.826 2.284
C -0.908 2.200 2.900
O -1.829 0.245 1.884
C 0.914 -0.250 -2.162
H -0.773 3.830 -3.077
H -0.131 -0.205 -4.079
H -1.860 -1.391 -3.040
H -2.313 0.110 -2.255
H -0.741 -2.199 -1.140
H -1.721 -1.027 -0.253
H 0.038 0.647 -0.433
H 2.183 -0.474 0.281
H 1.445 -2.033 -0.059
H -0.333 -1.524 1.640
H 2.960 -2.891 3.934
H 1.189 0.786 2.592
H -1.623 2.172 3.718
H -1.287 2.892 2.150
H 0.051 2.559 3.267
H 1.290 -1.232 -2.466
H 1.731 0.466 -2.229

Rotational constants (GHz): 0.828, 0.375, 0.305

**C#C[C@@H]1CC[C@@H](C[C@H](C#C)NC(C)=O)C1, C13H17NO**

32
C13H17NO
C 3.065 -2.535 -2.691
C 2.199 -2.763 -1.884
C 1.133 -3.011 -0.911
C -0.249 -2.662 -1.491
C -0.374 -1.134 -1.327
C 0.700 -0.720 -0.290
C 0.175 0.211 0.790
C -0.274 1.568 0.239
C 0.853 2.339 -0.289
C 1.802 2.963 -0.690
N -0.957 2.357 1.253
C -2.262 2.122 1.545
C -2.861 2.990 2.622
O -2.902 1.253 0.976
C 1.227 -2.043 0.275
H 3.830 -2.344 -3.402
H 1.186 -4.053 -0.593
H -1.007 -3.168 -0.892
H -0.360 -2.992 -2.521
H -0.207 -0.627 -2.276
H -1.374 -0.862 -0.985
H 1.523 -0.226 -0.811
H 0.938 0.383 1.554
H -0.693 -0.242 1.273
H -0.997 1.394 -0.559
H 2.632 3.514 -1.059
H -0.453 3.085 1.725
H -3.057 2.370 3.495
H -2.217 3.818 2.911
H -3.812 3.375 2.265
H 0.562 -2.401 1.065
H 2.233 -1.960 0.683

Rotational constants (GHz): 1.106, 0.300, 0.257

**C#C[C@@H]1CC[C@H](C[C@H](C#C)NC(C)=O)C1, C13H17NO**

32
C13H17NO
C 3.718 -3.890 0.760
C 2.822 -3.169 0.393
C 1.759 -2.272 -0.044
C 2.201 -1.261 -1.131
C 1.395 0.027 -0.858
C 0.431 -0.316 0.289
C 0.026 0.873 1.141
C -0.827 1.901 0.387
C -1.037 3.096 1.209
C -1.208 4.049 1.927
N -2.115 1.355 -0.011
C -2.373 0.953 -1.284
C -3.766 0.428 -1.525
O -1.531 0.985 -2.165
C 1.188 -1.386 1.068
H 4.499 -4.532 1.081
H 0.942 -2.880 -0.441
H 3.271 -1.081 -1.047
H 2.018 -1.662 -2.126
H 0.862 0.384 -1.736
H 2.067 0.823 -0.529
H -0.468 -0.776 -0.134
H -0.537 0.543 2.018
H 0.923 1.378 1.508
H -0.324 2.181 -0.539
H -1.352 4.899 2.547
H -2.861 1.365 0.661
H -4.461 0.680 -0.728
H -3.714 -0.656 -1.619
H -4.127 0.829 -2.468
H 2.011 -0.930 1.627
H 0.567 -1.940 1.771

Rotational constants (GHz): 0.968, 0.304, 0.258